Calculated forces (eV/Å, ±0.009) and positions (Å), a distorted molecule. Atoms in the order of the SMILES, hydrogens last

NC(=O)CC(=O)OCC1CC1

Energy above the relaxed shape: 7.245 eV

22
forces, positions
N -16.077 -3.702 -11.227 -2.713 0.001 2.436
C 20.904 4.203 13.577 -1.800 0.074 3.101
O -3.232 -2.344 -5.402 -1.470 0.462 4.388
C -4.982 -2.620 -0.381 -0.228 0.020 2.299
C 6.666 1.532 9.605 -0.320 0.234 0.812
O -12.950 -3.358 -8.521 -1.176 0.164 0.135
O 7.480 2.540 -3.426 0.672 0.908 0.490
C -0.488 5.152 3.391 0.932 1.020 -1.064
C -1.903 -1.750 -1.139 1.826 0.056 -1.597
C 4.564 -3.180 -3.026 1.401 -0.126 -3.027
C -3.360 6.260 -1.621 1.144 -1.200 -1.955
H 0.149 1.010 0.678 -3.627 -0.312 2.774
H 1.114 1.036 1.653 -2.717 -0.317 1.415
H 1.465 1.831 1.292 0.314 0.762 2.732
H 0.232 -0.434 0.423 0.162 -0.961 2.483
H -1.606 -1.439 0.583 1.510 2.035 -1.178
H 1.421 -0.494 -0.462 -0.127 1.118 -1.407
H 0.728 0.604 0.478 2.859 -0.050 -1.406
H -3.196 1.785 1.533 2.411 -0.545 -3.705
H 0.902 -0.223 0.946 0.569 0.334 -3.604
H 3.733 -6.757 -0.254 1.454 -2.085 -1.942
H -1.566 0.348 1.302 0.100 -1.262 -1.955